Computed tautomeric equilibria (gas phase, 298.15 K, ±0.3 kcal/mol):

tautomer A: tautomer B | ΔH (A to B) (kcal/mol) | ΔG (A to B) (kcal/mol) | B at equilibrium (%)
CC(C)N=O: CC(C)=NO | -17.7 | -17.6 | >99
CC(CC#N)N=O: CC(CC#N)=NO | -17.0 | -16.9 | >99
CC(CC(=O)O)N=O: CC(=CC(=O)O)NO | -10.6 | -9.8 | >99
CC(CC(=O)O)N=O: CC(C=C(O)O)=NO | -4.4 | -3.7 | >99
CC(CC(=O)O)N=O: CC(CC(=O)O)=NO | -17.0 | -17.2 | >99
CC(CC(=O)O)N=O: CC(C=C(O)O)N=O | 21.5 | 22.4 | <1
CC(CCO)N=O: CC(CCO)=NO | -19.3 | -19.3 | >99
CC(CCl)N=O: CC(CCl)=NO | -17.6 | -17.6 | >99
CC(CF)N=O: CC(CF)=NO | -17.0 | -17.0 | >99